## Bond dissociation enthalpies of CC(=O)C1CN(S(C)(=O)=O)CCO1 (calculated, gas phase, 298.15 K, some bonds left out, ±0.02 eV)

bond: radicals formed, bond dissociation enthalpy (eV)
C-H: [CH2]S(=O)(=O)N1CCOC(C(C)=O)C1 + [H], 4.492
C-H: CC(=O)C1CN(S(C)(=O)=O)C[CH]O1 + [H], 4.267
C-H: [CH2]C(=O)C1CN(S(C)(=O)=O)CCO1 + [H], 4.194
C-H: CC(=O)C1[CH]N(S(C)(=O)=O)CCO1 + [H], 4.144
C-H: CC(=O)C1CN(S(C)(=O)=O)[CH]CO1 + [H], 4.142
C-C: [CH3] + CS(=O)(=O)N1CCOC([C]=O)C1, 3.775
C-C: C[C]=O + CS(=O)(=O)N1C[CH]OCC1, 3.521
C-S: CC(=O)C1CN([S](=O)=O)CCO1 + [CH3], 3.217
N-S: CC(=O)C1C[N]CCO1 + C[S](=O)=O, 3.105